Electron affinities of radicals (computed, gas phase, 298.15 K, machine-learned potential, ±3 kJ/mol)

| radical | anion | electron affinity (kJ/mol) |
| --- | --- | --- |
| C[N]C(C)(C)c1c(C)ccc2c1C(C#N)C(C(C)=O)C2 | C[N-]C(C)(C)c1c(C)ccc2c1C(C#N)C(C(C)=O)C2 | 136.1 |
| CNC(C)(C)c1c(C)ccc2c1[C](C#N)C(C(C)=O)C2 | CNC(C)(C)c1c(C)ccc2c1[C-](C#N)C(C(C)=O)C2 | 182.0 |
| CNC(C)(C)c1c(C)ccc2c1C(C#N)[C](C(C)=O)C2 | CNC(C)(C)c1c(C)ccc2c1C(C#N)[C-](C(C)=O)C2 | 207.5 |
| [CH2]C(=O)C1Cc2ccc(C)c(C(C)(C)NC)c2C1C#N | [CH2-]C(=O)C1Cc2ccc(C)c(C(C)(C)NC)c2C1C#N | 224.1 |
| CNC(C)N(C#CS([NH])(=O)=O)c1c(OCC(F)F)noc1F | CNC(C)N(C#CS([NH-])(=O)=O)c1c(OCC(F)F)noc1F | 353.7 |
| C[N]C(C)N(C)C1CCCSC1C(=O)OC | C[N-]C(C)N(C)C1CCCSC1C(=O)OC | 119.6 |